Calculated enthalpies of homolysis (isolated molecules, 298.15 K, ±1.9 kJ/mol):

FCC#CCC(F)F:

| bond | radicals formed | enthalpy of homolysis (kJ/mol) |
| --- | --- | --- |
| C-F | fluorine atom, [F] + [CH2]C#CCC(F)F | 410 |
| C-C | [CH2]F + [C]#CCC(F)F | 517 |
| C-C | [C]#CCF + [CH2]C(F)F | 529 |
| C-C | [CH2]C#CCF + F[CH]F | 349 |
| C-F | F[CH]CC#CCF + fluorine atom, [F] | 508 |
| C-H | F[CH]C#CCC(F)F + hydrogen atom, [H] | 373 |
| C-H | FCC#C[CH]C(F)F + hydrogen atom, [H] | 382 |
| C-H | FCC#CC[C](F)F + hydrogen atom, [H] | 430 |

CN(C)C(C)(N)O:

| bond | radicals formed | enthalpy of homolysis (kJ/mol) |
| --- | --- | --- |
| C-N | methyl radical, [CH3] + C[N]C(C)(N)O | 332 |
| C-N | C[N]C + C[C](N)O | 334 |
| C-C | CN(C)[C](N)O + methyl radical, [CH3] | 358 |
| C-N | C[C](O)N(C)C + amino radical, [NH2] | 369 |
| C-O | C[C](N)N(C)C + hydroxyl radical, [OH] | 407 |
| C-H | [CH2]N(C)C(C)(N)O + hydrogen atom, [H] | 389 |
| C-H | [CH2]C(N)(O)N(C)C + hydrogen atom, [H] | 428 |
| N-H | CN(C)C(C)([NH])O + hydrogen atom, [H] | 432 |
| O-H | CN(C)C(C)(N)[O] + hydrogen atom, [H] | 443 |